Computed conformers of FC(F)(F)[C@H]1CCC[C@@H]2CCCCC[C@H]21 (isolated molecules, atoms numbered as in the SMILES, hydrogens last, ±0.1 kcal/mol)

{"conformer": "1", "shape": "F1-C2-C5-C6 49°; C2 on C5 axial; C10 on C9 equatorial; C14 on C15 equatorial", "delta_e_kcal_per_mol": 0.00}
{"conformer": "2", "shape": "F1-C2-C5-C6 52°; C2 on C5 axial; C10 on C9 equatorial; C14 on C15 equatorial", "delta_e_kcal_per_mol": 0.14}
{"conformer": "3", "shape": "F1-C2-C5-C6 -52°", "delta_e_kcal_per_mol": 2.59}
{"conformer": "4", "shape": "F1-C2-C5-C6 -176°", "delta_e_kcal_per_mol": 4.17}